Calculated tautomers (gas phase, 298.15 K, ±0.03 eV)

tautomer A	tautomer B	ΔH (A to B) (eV)	ΔG (A to B) (eV)	B at equilibrium (%)
C=C(O)Oc1cccc(N=C(O)COC)c1	COCC(=O)Nc1cccc(OC(C)=O)c1	-1.677	-1.716	>99
COCC(O)=Nc1cccc(OC(C)=O)c1	COCC(=O)Nc1cccc(OC(C)=O)c1	-0.613	-0.618	>99
C=C(O)Oc1cccc(NC(=O)COC)c1	COCC(=O)Nc1cccc(OC(C)=O)c1	-1.089	-1.128	>99
COC=C(O)Nc1cccc(OC(C)=O)c1	COCC(=O)Nc1cccc(OC(C)=O)c1	-1.053	-1.056	>99
COCC(O)=Nc1cccc(S(C)(=O)=O)c1	COCC(=O)Nc1cccc(S(C)(=O)=O)c1	-0.618	-0.616	>99
COC=C(O)Nc1cccc(S(C)(=O)=O)c1	COCC(=O)Nc1cccc(S(C)(=O)=O)c1	-1.090	-1.087	>99